Calculated reaction enthalpies from bond strengths (gas phase, 298.15 K, bond dissociation enthalpies in kcal/mol, ±0.5 kcal/mol)

O=[N+]([O-])CCCCCl + O → O=[N+]([O-])CC(O)CCCl + [H][H]
Broken: C-H in O=[N+]([O-])CCCCCl 99.8, O-H in O 118.6
Formed: C-O in O=[N+]([O-])CC(O)CCCl 96.7, H-H in [H][H] 104.1
ΔH = 218.4 - 200.8 = 17.6 kcal/mol

OCCCCCCO + OO → 2 OCCCO
Broken: C-C in OCCCCCCO 88.8, O-O in OO 50.1
Formed: C-O in OCCCO 95.9, C-O in OCCCO 95.9
ΔH = 138.9 - 191.8 = -52.9 kcal/mol

SCCCCBr + N → NCCS + CCBr
Broken: C-C in SCCCCBr 86.6, N-H in N 107.2
Formed: C-N in NCCS 85.6, C-H in CCBr 99.6
ΔH = 193.8 - 185.2 = 8.6 kcal/mol